## Reaction thermochemistry (computed, isolated molecules, 298.15 K, machine-learned potential, ±0.6 kcal/mol)

{"reaction": "CC#CCC(=O)CB(O)O + [H][H] -> CC=CCC(=O)CB(O)O", "heat_of_reaction_kcal_per_mol": -39.3, "gibbs_energy_of_reaction_kcal_per_mol": -29.5}
{"reaction": "CC#CCC(=O)CB(O)O + [H][H] -> CC#CCC(O)CB(O)O", "heat_of_reaction_kcal_per_mol": -15.1, "gibbs_energy_of_reaction_kcal_per_mol": -5.9}
{"reaction": "CC#CCC(=O)CB(O)O + C#N -> CC#CCC(O)(C#N)CB(O)O", "heat_of_reaction_kcal_per_mol": -8.9, "gibbs_energy_of_reaction_kcal_per_mol": 2.6}
{"reaction": "CC#CCC(=O)CB(O)O + CO -> CC#CCC(O)(CB(O)O)OC", "heat_of_reaction_kcal_per_mol": -9.1, "gibbs_energy_of_reaction_kcal_per_mol": 4.9}
{"reaction": "CC#CC=C[N+](=O)[O-] + [H][H] -> CC#CCC[N+](=O)[O-]", "heat_of_reaction_kcal_per_mol": -27.9, "gibbs_energy_of_reaction_kcal_per_mol": -19.3}
{"reaction": "CC#CC=C[N+](=O)[O-] + O -> CC#CCC(O)[N+](=O)[O-]", "heat_of_reaction_kcal_per_mol": -13.2, "gibbs_energy_of_reaction_kcal_per_mol": -1.7}
{"reaction": "CC#CC=C[N+](=O)[O-] + Cl -> CC#CCC(Cl)[N+](=O)[O-]", "heat_of_reaction_kcal_per_mol": -9.0, "gibbs_energy_of_reaction_kcal_per_mol": 1.7}
{"reaction": "CC#CC=C[N+](=O)[O-] + C=CC=C -> CC#CC1CC=CCC1[N+](=O)[O-]", "heat_of_reaction_kcal_per_mol": -40.5, "gibbs_energy_of_reaction_kcal_per_mol": -25.8}
{"reaction": "CC(=O)OCC(O)C(O)c1ccc(C#N)cc1 -> CC(=O)OCC(O)C(=O)c1ccc(C#N)cc1 + [H][H]", "heat_of_reaction_kcal_per_mol": 15.8, "gibbs_energy_of_reaction_kcal_per_mol": 5.7}
{"reaction": "CC(=O)OCC(O)C(O)c1ccc(C#N)cc1 + C -> CC(=O)OCCO + CC(O)c1ccc(C#N)cc1", "heat_of_reaction_kcal_per_mol": 8.2, "gibbs_energy_of_reaction_kcal_per_mol": 3.5}
{"reaction": "CC(=O)OCC(O)C(O)c1ccc(C#N)cc1 + ClCl -> CC(=O)OCC(O)C(O)c1ccc(C#N)cc1Cl + Cl", "heat_of_reaction_kcal_per_mol": -25.8, "gibbs_energy_of_reaction_kcal_per_mol": -26.4}
{"reaction": "CC(=O)OCC(O)C(O)c1ccc(C#N)cc1 + ClCl -> CC(=O)OC(Cl)C(O)C(O)c1ccc(C#N)cc1 + Cl", "heat_of_reaction_kcal_per_mol": -27.7, "gibbs_energy_of_reaction_kcal_per_mol": -28.0}
{"reaction": "O=C=CC=CCC(=O)O + C -> C=CCC(=O)O + CC=C=O", "heat_of_reaction_kcal_per_mol": 8.5, "gibbs_energy_of_reaction_kcal_per_mol": 6.1}
{"reaction": "O=C=CC=CCC(=O)O + BrBr -> O=C=CC(Br)C(Br)CC(=O)O", "heat_of_reaction_kcal_per_mol": -25.1, "gibbs_energy_of_reaction_kcal_per_mol": -13.0}
{"reaction": "O=C=CC=CCC(=O)O + C=C -> O=C(O)CC1C=CC(=O)CC1", "heat_of_reaction_kcal_per_mol": -48.1, "gibbs_energy_of_reaction_kcal_per_mol": -33.6}
{"reaction": "O=C=CC=CCC(=O)O + ClCl -> O=C=CC=CC(Cl)C(=O)O + Cl", "heat_of_reaction_kcal_per_mol": -25.6, "gibbs_energy_of_reaction_kcal_per_mol": -24.9}